Deprotonation enthalpies (computed, isolated molecules, 298.15 K, ±0.4 kcal/mol)

C[N+](C)([O-])CCN:

ion formed	atom	deprotonation enthalpy (kcal/mol)
C[N+](C)([O-])CC[NH-]	N	381.9

C[N+](C)([O-])CCS:

ion formed	atom	deprotonation enthalpy (kcal/mol)
C[N+](C)([O-])CC[S-]	S	342.0

C[N+](C)([O-])CC[N+](=O)[O-]:

ion formed	atom	deprotonation enthalpy (kcal/mol)
C[N+](C)([O-])C[CH-][N+](=O)[O-]	C	340.7

C#C:

ion formed	atom	deprotonation enthalpy (kcal/mol)
[C-]#C	C	378.3

C#CB(O)O:

ion formed	atom	deprotonation enthalpy (kcal/mol)
C#CB([O-])O	O	352.3
[C-]#CB(O)O	C	366.6

C#CBr:

ion formed	atom	deprotonation enthalpy (kcal/mol)
[C-]#CBr	C	367.3

C#CC:

ion formed	atom	deprotonation enthalpy (kcal/mol)
[C-]#CC	C	383.7

C#CC#C:

ion formed	atom	deprotonation enthalpy (kcal/mol)
[C-]#CC#C	C	364.3